**Proton affinities of CCCOc1cccc(CC)c1 (calculated, gas phase, 298.15 K, ±0.5 kcal/mol)**

ion formed: atom | proton affinity (kcal/mol)
- CCC[OH+]c1cccc(CC)c1: O | 195.2